Calculated acidities (isolated molecules, 298.15 K, machine-learned potential, ±1.9 kJ/mol):

C1CNC2CSCC2C1:

ion formed	atom	deprotonation enthalpy (kJ/mol)
C1C[N-]C2CSCC2C1	N	1597

C#CC1CCCC1F:

ion formed	atom	deprotonation enthalpy (kJ/mol)
[C-]#CC1CCCC1F	C	1565

CCC(O)C(=O)OC:

ion formed	atom	deprotonation enthalpy (kJ/mol)
CCC([O-])C(=O)OC	O	1539
CC[C-](O)C(=O)OC	C	1554

CC(=S)S(C)=O:

ion formed	atom	deprotonation enthalpy (kJ/mol)
[CH2-]S(=O)C(C)=S	C	1520

C=C(O)CN(C)C:

ion formed	atom	deprotonation enthalpy (kJ/mol)
C=C([O-])CN(C)C	O	1497

C#Cc1ccoc1Br:

ion formed	atom	deprotonation enthalpy (kJ/mol)
[C-]#Cc1ccoc1Br	C	1543

C=CCSC[N+](=O)[O-]:

ion formed	atom	deprotonation enthalpy (kJ/mol)
C=CCS[CH-][N+](=O)[O-]	C	1445